# Vibrations (computed, isolated molecules, harmonic)

## C#CNNc1nsc([C@](C#N)(c2cc(C#C)nnn2)C(F)(F)F)n1, C12H5F3N8S

Harmonic vibrations (cm^-1): 19, 27, 51, 59, 67, 77, 82, 87, 119, 127, 135, 141, 181, 201, 214, 259, 269, 282, 305, 306, 319, 327, 403, 419, 433, 448, 475, 486, 504, 508, 534, 558, 561, 566, 600, 617, 634, 672, 679, 686, 693, 706, 726, 748, 762, 804, 815, 845, 869, 896, 939, 950, 1004, 1023, 1028, 1057, 1124, 1165, 1202, 1210, 1228, 1250, 1254, 1265, 1351, 1361, 1369, 1439, 1495, 1514, 1535, 1585, 1604, 2180, 2192, 2305, 3227, 3455, 3462, 3587, 3601
Zero-point energy: 4.604 eV
Entropy at 298.15 K (vibrations below 60 cm^-1 counted as 60): 644.5 J/(mol K)
Rotational constants (GHz): 0.256, 0.248, 0.164

## CO[C@H]1CN[C@H]2CCNCC[C@H]21, C9H18N2O

Harmonic vibrations (cm^-1): 13, 72, 127, 166, 195, 235, 252, 281, 304, 335, 352, 413, 436, 476, 514, 554, 599, 704, 762, 778, 842, 852, 880, 885, 909, 962, 979, 1014, 1033, 1051, 1054, 1086, 1091, 1104, 1134, 1164, 1184, 1191, 1196, 1211, 1220, 1240, 1251, 1286, 1290, 1303, 1320, 1337, 1359, 1370, 1377, 1388, 1394, 1402, 1406, 1415, 1450, 1475, 1481, 1485, 1494, 1497, 1498, 1516, 1517, 1518, 2947, 2952, 2994, 3000, 3012, 3016, 3023, 3026, 3033, 3057, 3072, 3075, 3078, 3094, 3095, 3137, 3518, 3555
Zero-point energy: 7.461 eV
Entropy at 298.15 K (vibrations below 60 cm^-1 counted as 60): 436.0 J/(mol K)
Rotational constants (GHz): 1.603, 0.674, 0.561

## CO[C@H]1CN[C@@H]2CCNCC[C@@H]21, C9H18N2O

Harmonic vibrations (cm^-1): 30, 84, 140, 167, 190, 219, 229, 275, 300, 344, 373, 409, 432, 486, 539, 554, 586, 657, 732, 794, 836, 870, 884, 913, 947, 988, 1015, 1020, 1045, 1051, 1071, 1101, 1113, 1124, 1146, 1168, 1183, 1187, 1200, 1209, 1223, 1229, 1264, 1270, 1288, 1315, 1331, 1341, 1350, 1363, 1368, 1380, 1394, 1407, 1415, 1434, 1471, 1478, 1482, 1494, 1495, 1501, 1505, 1508, 1509, 1517, 2931, 2932, 2950, 2996, 3012, 3025, 3032, 3036, 3043, 3055, 3072, 3076, 3078, 3084, 3111, 3138, 3487, 3538
Zero-point energy: 7.473 eV
Entropy at 298.15 K (vibrations below 60 cm^-1 counted as 60): 435.3 J/(mol K)
Rotational constants (GHz): 1.720, 0.622, 0.484